# Conformers of Nc1cnc(C(=O)O)cn1 (computed, gas phase, atoms numbered as in the SMILES, hydrogens last, from a machine-learned potential, ±0.4 kJ/mol)

conformer  shape                                                                                  ΔE (kJ/mol)
1          H11-N1-C2-C3 167°; N4-C5-C6-O7 -180°; C5-C6-O8-H14 0°; hydrogen bond O8-H···N4 2.03 Å  0.00
2          H11-N1-C2-C3 -21°; N4-C5-C6-O7 179°; C5-C6-O8-H14 180°                                 9.87
3          H11-N1-C2-C3 -21°; N4-C5-C6-O7 -1°; C5-C6-O8-H14 180°                                  13.64